**Computed enthalpies of isomers (gas phase, 298.15 K)**

**C16H14O (±3 kJ/mol)**

isomer,relative enthalpy (kJ/mol)
c1ccc([C@@H]2C=C[C@H](c3ccco3)C=C2)cc1,0
Cc1ccc([C@H]2C=C2Oc2ccccc2)cc1,125
Cc1ccc(C2=C[C@H]2Oc2ccccc2)cc1,89
C1=C(Oc2ccccc2)[C@H]1Cc1ccccc1,135

**C7H13NO4 (±0.9 kJ/mol)**

isomer,relative enthalpy (kJ/mol)
CC(=O)N[C@H]1[C@@H](O)CCO[C@@H]1O,4
CC(=O)N[C@@H]1[C@@H](O)CCO[C@H]1O,8
CC(=O)N[C@H]1[C@H](O)CCO[C@H]1O,0
CC(=O)N[C@H]1[C@@H](O)CCO[C@H]1O,4

**C16H26N2O (±1.2 kJ/mol)**

isomer,relative enthalpy (kJ/mol)
c1ncc(OC[C@H]2CCC[C@H]3CCCC[C@@H]3CC2)[nH]1,0
c1ncc(OC[C@H]2CCC[C@@H]3CCCC[C@@H]3CC2)[nH]1,4
c1ncc(OC[C@H]2CCC[C@@H]3CCCC[C@H]3CC2)[nH]1,1
c1ncc(OC[C@H]2CCC[C@H]3CCCC[C@H]3CC2)[nH]1,9

**C4H10N2O3S2 (±2 kJ/mol)**

isomer,relative enthalpy (kJ/mol)
CS(=O)(=O)CNC(=O)[C@H](N)S,15
CS(=O)(=O)[C@H](N)C(=O)NCS,12
CC(=O)NCNS(=O)(=O)CS,0

**C12H16O3 (±3 kJ/mol)**

isomer,relative enthalpy (kJ/mol)
COC(=O)CCCc1ccc(OC)cc1,50
CC(=O)OC[C@H](O)CCc1ccccc1,0
COC(=O)C[C@H](O)CCc1ccccc1,7
COCCC(=O)OCCc1ccccc1,61
COc1ccc(CCCOC(C)=O)cc1,39

**C5H6BN3O3 (±0.9 kJ/mol)**

isomer,relative enthalpy (kJ/mol)
O/N=C\c1ccnc(B(O)O)n1,3
O/N=C/c1ccnc(B(O)O)n1,0

**C8H8N4O2S (±3 kJ/mol)**

isomer,relative enthalpy (kJ/mol)
O=S(=O)(Nc1nc[nH]n1)c1ccccc1,0
OCCc1ccsc1/N=N/c1ncon1,223
O=S(=O)(Nc1c[nH]nn1)c1ccccc1,69
C=Cn1cnc2ncc(S(N)(=O)=O)cc21,13
O/N=C/c1nnoc1C#C[C@H]1NCCS1,466
CC(=O)c1csc(O)c1Cn1ncnn1,81

**C8H13NO2S (±0.9 kJ/mol)**

isomer,relative enthalpy (kJ/mol)
C#C[C@H]1O[C@H](SC)O[C@@H]1N(C)C,0
C#C[C@H]1O[C@H](SC)O[C@H]1N(C)C,1
C#C[C@H]1O[C@@H](SC)O[C@@H]1N(C)C,1
C#C[C@H]1O[C@@H](SC)O[C@H]1N(C)C,10